## Deprotonation enthalpies, computed (isolated molecules, 298.15 K, ±2 kJ/mol)

### OCCC1C2C=CC=CC21

ion formed           atom  deprotonation enthalpy (kJ/mol)
[O-]CCC1C2C=CC=CC21  O     1553

### CC(=O)Oc1cc(Br)no1

ion formed               atom  deprotonation enthalpy (kJ/mol)
[CH2-]C(=O)Oc1cc(Br)no1  C     1449

### COC(=O)OCS(C)(=O)=O

ion formed                atom  deprotonation enthalpy (kJ/mol)
[CH2-]S(=O)(=O)COC(=O)OC  C     1507
COC(=O)O[CH-]S(C)(=O)=O   C     1515

### COC(=O)C(F)NC(=O)c1ccccc1

ion formed                    atom  deprotonation enthalpy (kJ/mol)
COC(=O)C(F)[N-]C(=O)c1ccccc1  N     1429
COC(=O)[C-](F)NC(=O)c1ccccc1  C     1513